**Proton affinities (computed, gas phase, 298.15 K, ±3 kJ/mol)**

CCOc1nnc(C(=O)Nc2nnno2)[nH]1:

ion formed                        atom  proton affinity (kJ/mol)
CCOc1n[nH+]c(C(=O)Nc2nnno2)[nH]1  N     907
CCOc1[nH]c(C(=O)Nc2nnno2)n[nH+]1  N     895
CCOc1nnc(C(=O)Nc2[nH+]nno2)[nH]1  N     876
CCOc1nnc(C(=[OH+])Nc2nnno2)[nH]1  O     846
CCOc1nnc(C(=O)Nc2n[nH+]no2)[nH]1  N     803
CCOc1nnc(C(=O)Nc2nn[nH+]o2)[nH]1  N     775
CC[OH+]c1nnc(C(=O)Nc2nnno2)[nH]1  O     680

O=C(CS)SCCF:

ion formed       atom  proton affinity (kJ/mol)
[OH+]=C(CS)SCCF  O     841
O=C(CS)[SH+]CCF  S     786

CC(=O)c1cccc(Nc2ccccc2P(C)C)c1:

ion formed                           atom  proton affinity (kJ/mol)
CC(=O)c1cccc(Nc2ccccc2[PH+](C)C)c1   P     979
CC(=O)c1cccc([NH2+]c2ccccc2P(C)C)c1  N     932
CC(=[OH+])c1cccc(Nc2ccccc2P(C)C)c1   O     921

O=C(O)CC(O)C=Cc1ccc([N+](=O)[O-])cc1:

ion formed                                atom  proton affinity (kJ/mol)
O=[N+]([O-])c1ccc(C=CC(O)CC(O)=[OH+])cc1  O     844